**Computed isomers (gas phase, 298.15 K)**

C11H14O (±0.2 kcal/mol)

isomer: relative enthalpy (kcal/mol)
C#C[C@@H]1C[C@H](C2CC2)CCC1=O: 0.0
C#C[C@@H]1C[C@@H](C2CC2)CCC1=O: 1.2

C8H12ClF3N2O4 (±0.3 kcal/mol)

CO[C@@]1(C(F)(F)F)N[C@](O)(NCC(C)=O)[C@@H](Cl)O1: 0.0
CO[C@@]1(C(F)(F)F)N[C@@](O)(NCC(C)=O)[C@@H](Cl)O1: 1.4
CO[C@@]1(C(F)(F)F)N[C@](O)(NCC(C)=O)[C@H](Cl)O1: 1.6
CO[C@@]1(C(F)(F)F)N[C@@](O)(NCC(C)=O)[C@H](Cl)O1: 2.0

C5H13O2PS (±0.4 kcal/mol)

CSC(O)(O)CP(C)C: 0.0
CP(C)C[C@@H](O)[C@@H](O)S: 5.6
CP(C)CCS(C)(=O)=O: 7.8
CO[C@@](O)(CS)P(C)C: 12.7
CC(C)[P@@H]CS(C)(=O)=O: 13.0
CP(C)COCOCS: 24.3

C7H10F5NOS (±0.7 kcal/mol)

CS[C@@]1(OC(F)(F)F)CCN(C(F)F)C1: 0.0
C[C@@]1([C@@H](O)S)C[C@](N)(C(F)(F)F)C1(F)F: 4.0

C14H17F4N3O3 (±1 kcal/mol)

CC(=O)[C@@H](CC[C@H]1CC[C@@H](F)CO1)c1ncnc(OC(F)(F)F)n1: 0.0
CO[C@@]1(OC(F)(F)F)C[C@@H](/C=N/c2ccnnc2)CC[C@](O)(F)C1: 34.3

C10H11F3O4S (±0.8 kcal/mol)

CS(=O)(=O)CC(O)(O)c1ccc(C(F)(F)F)cc1: 0.0
CS(=O)(=O)COCc1ccccc1OC(F)(F)F: 25.2